Vibrations of O=C(O[C@@H]1CSCO1)N1CCCC[C@@H]2NC[C@@H](O)CCC[C@H]21, C15H26N2O4S (calculated, gas phase, harmonic):

Vibrational wavenumbers, cm⁻¹: 25, 35, 46, 64, 83, 98, 108, 133, 145, 148, 173, 188, 221, 232, 249, 266, 274, 286, 304, 334, 355, 361, 394, 404, 414, 425, 455, 464, 503, 517, 533, 540, 588, 600, 668, 711, 723, 745, 774, 785, 803, 813, 829, 835, 874, 892, 904, 905, 926, 946, 960, 972, 980, 999, 999, 1012, 1023, 1038, 1045, 1076, 1090, 1096, 1107, 1123, 1142, 1152, 1157, 1163, 1171, 1173, 1187, 1208, 1228, 1232, 1246, 1249, 1257, 1269, 1286, 1290, 1305, 1320, 1320, 1331, 1346, 1349, 1359, 1365, 1368, 1375, 1381, 1391, 1394, 1397, 1402, 1404, 1409, 1412, 1424, 1470, 1486, 1487, 1490, 1490, 1495, 1497, 1499, 1504, 1505, 1506, 1517, 1750, 2940, 3006, 3014, 3032, 3035, 3035, 3046, 3049, 3055, 3058, 3061, 3066, 3072, 3075, 3077, 3086, 3087, 3089, 3089, 3109, 3131, 3145, 3148, 3158, 3557, 3819
Zero-point energy: 1099 kJ/mol
Entropy at 298.15 K (vibrations below 60 cm^-1 counted as 60): 620.6 J/(mol K)
Rotational constants (GHz): 0.310, 0.238, 0.178